Electron affinities of radicals, computed (gas phase, 298.15 K, machine-learned potential, ±2 kJ/mol)

radical	anion	electron affinity (kJ/mol)
CC(CC[NH])ON=O	CC(CC[NH-])ON=O	101.3
ClN1CC[N]CC1	ClN1CC[N-]CC1	118.4
C#CCC1[N]C1C#CC	C#CCC1[N-]C1C#CC	141.1
CCC1=N[N]N=C1	CCc1cn[n-]n1	316.1
[C]#CCC1NC1C#CC	[C-]#CCC1NC1C#CC	319.6
[C]#CCC(C=C)OC#N	[C-]#CCC(C=C)OC#N	338.1